Computed conformers (gas phase, atoms numbered as in the SMILES, hydrogens last, from a machine-learned potential, ±0.004 eV):

O=C(CCC(=O)C1CC1)c1ccc([N+](=O)[O-])cc1:

conformer	shape	energy above the lowest (eV)
1	O1-C2-C3-C4 9°; C2-C3-C4-C5 70°; C3-C4-C5-O6 10°; C4-C5-C7-C8 143°; O1-C2-C10-C11 -3°	0.000
2	O1-C2-C3-C4 -43°; C2-C3-C4-C5 -67°; C3-C4-C5-O6 0°; C4-C5-C7-C8 -145°; O1-C2-C10-C11 151°	0.011
3	O1-C2-C3-C4 0°; C2-C3-C4-C5 -180°; C3-C4-C5-O6 0°; C4-C5-C7-C8 147°; O1-C2-C10-C11 180°	0.025

O=C(CCC(=O)C1CC1)c1ccco1:

conformer	shape	energy above the lowest (eV)
1	O1-C2-C3-C4 -12°; C2-C3-C4-C5 -68°; C3-C4-C5-O6 -11°; C4-C5-C7-C8 -143°; O1-C2-C10-C11 0°	0.000
2	O1-C2-C3-C4 -3°; C2-C3-C4-C5 179°; C3-C4-C5-O6 -3°; C4-C5-C7-C8 149°; O1-C2-C10-C11 1°	0.031
3	O1-C2-C3-C4 1°; C2-C3-C4-C5 -180°; C3-C4-C5-O6 0°; C4-C5-C7-C8 -147°; O1-C2-C10-C11 -180°	0.067